Enthalpies of isomers of C6H10BN3O2 (computed, isolated molecules, 298.15 K, ±2 kJ/mol):

isomer: enthalpy above the lowest of these (kJ/mol)
- CN(Cc1ncccn1)B(O)O: 0.0
- CN(C)c1ncncc1B(O)O: 66.1
- COB(O)c1cncnc1CN: 90.6